**Proton affinity by substituent (calculated, isolated molecules, 298.15 K, ±1.8 kJ/mol)**

substituent	molecule	product	proton affinity (kJ/mol)
trifluoromethyl	CC(=O)CC(F)(F)F	CC(=[OH+])CC(F)(F)F	781.9
bromo	CC(=O)CBr	CC(=[OH+])CBr	808.2
methylsulfonyl	CC(=O)CS(C)(=O)=O	CC(=[OH+])CS(C)(=O)=O	821.9
4-(trifluoromethyl)phenyl	CC(=O)Cc1ccc(C(F)(F)F)cc1	CC(=[OH+])Cc1ccc(C(F)(F)F)cc1	830.5
methylthio	CSCC(C)=O	CSCC(C)=[OH+]	841.3
isopropenyl	C=C(C)CC(C)=O	C=C(C)CC(C)=[OH+]	849.3
dihydroxyboryl	CC(=O)CB(O)O	CC(=[OH+])CB(O)O	852.0
acetyl	CC(=O)CC(C)=O	CC(=O)CC(C)=[OH+]	867.5